Calculated proton affinities (isolated molecules, 298.15 K, from a machine-learned potential, ±0.5 kcal/mol)

C=CC=CCC=O

| ion formed | atom | proton affinity (kcal/mol) |
| --- | --- | --- |
| C=CC=CCC=[OH+] | O | 193.9 |

CCc1c(CCn2cncc2C)ncc(NCc2cn[nH]c2)c1N

| ion formed | atom | proton affinity (kcal/mol) |
| --- | --- | --- |
| CCc1c(CCn2c[nH+]cc2C)ncc(NCc2cn[nH]c2)c1N | N | 249.1 |
| CCc1c(CCn2cncc2C)[nH+]cc(NCc2cn[nH]c2)c1N | N | 238.3 |
| CCc1c(CCn2cncc2C)ncc(NCc2c[nH][nH+]c2)c1N | N | 235.8 |
| CCc1c(CCn2cncc2C)ncc([NH2+]Cc2cn[nH]c2)c1N | N | 228.4 |
| CCc1c(CCn2cncc2C)ncc(NCc2cn[nH]c2)c1[NH3+] | N | 224.5 |

CS(=O)(=O)c1cncc(N)c1

| ion formed | atom | proton affinity (kcal/mol) |
| --- | --- | --- |
| CS(=O)(=O)c1c[nH+]cc(N)c1 | N | 219.9 |
| CS(=O)(=O)c1cncc([NH3+])c1 | N | 196.7 |
| CS(=O)(=[OH+])c1cncc(N)c1 | O | 196.7 |

CC(=O)Oc1ccc2nc(C(N)=O)[nH]c2c1

| ion formed | atom | proton affinity (kcal/mol) |
| --- | --- | --- |
| CC(=O)Oc1ccc2[nH+]c(C(N)=O)[nH]c2c1 | N | 219.4 |
| CC(=O)Oc1ccc2nc(C(N)=[OH+])[nH]c2c1 | O | 208.6 |
| CC(=[OH+])Oc1ccc2nc(C(N)=O)[nH]c2c1 | O | 201.1 |
| CC(=O)[OH+]c1ccc2nc(C(N)=O)[nH]c2c1 | O | 182.1 |

CC(=O)Oc1nccc([SiH3])n1

| ion formed | atom | proton affinity (kcal/mol) |
| --- | --- | --- |
| CC(=O)Oc1nccc([SiH3])[nH+]1 | N | 221.4 |
| CC(=O)Oc1nc([SiH3])cc[nH+]1 | N | 219.6 |

C=Cc1coc(CO)n1

| ion formed | atom | proton affinity (kcal/mol) |
| --- | --- | --- |
| C=Cc1coc(CO)[nH+]1 | N | 218.8 |